Distorted molecules: calculated positions (Å) and forces (eV/Å, ±0.009); atoms in the order of the SMILES, hydrogens last

CC(=O)CCO[SiH2]c1ccncc1

Energy above the relaxed shape: 11.604 eV

26
positions, forces
C 0.759 1.152 1.917 12.569 3.699 -0.503
C 1.571 0.878 0.576 -5.661 5.062 0.159
O 1.356 1.728 -0.325 1.219 -1.718 1.315
C 2.190 -0.352 0.365 -3.114 -4.278 -1.093
C 2.313 -0.702 -1.125 10.423 -3.165 11.146
O 1.487 -1.252 -1.753 -14.487 -5.324 -7.479
Si -0.106 -0.590 -2.244 5.928 4.971 4.498
C -1.280 -0.352 -0.861 5.837 -10.957 -3.957
C -1.682 0.727 -0.671 -10.019 23.062 3.749
C -2.727 1.163 0.468 0.687 -3.298 1.617
N -3.112 0.260 1.455 1.750 3.144 -4.526
C -2.559 -0.880 1.006 -3.076 -3.290 7.194
C -1.792 -1.225 0.046 4.225 -6.918 -4.048
H 0.038 0.628 2.001 -9.552 -7.009 0.395
H 1.487 0.668 2.755 -1.560 1.989 -1.249
H 0.477 2.174 1.914 0.318 0.920 0.634
H 3.023 -0.339 0.927 3.633 -0.199 1.308
H 1.611 -1.245 0.928 0.754 1.984 -1.231
H 2.823 -0.097 -1.607 4.577 6.827 -4.021
H 3.277 -1.611 -1.037 -1.609 1.913 0.148
H -0.509 -1.304 -3.153 -2.710 -5.315 -5.588
H 0.223 0.734 -2.977 -0.384 -0.769 0.955
H -1.760 1.992 -1.168 1.624 -4.207 0.282
H -3.156 2.117 0.716 0.484 0.807 -1.048
H -2.736 -1.640 1.783 -0.124 -0.349 -0.707
H -1.361 -2.343 -0.272 -1.735 2.419 2.047

C#CC/C=N\CN(C)C

Energy above the relaxed shape: 4.478 eV

21
positions, forces
C 4.311 -1.311 -0.063 -13.187 8.817 5.953
C 3.411 -0.617 0.520 4.621 -2.870 -3.133
C 2.354 0.211 1.061 -0.704 -0.855 -0.428
C 1.122 -0.570 1.165 -7.442 -4.377 1.353
N -0.212 -0.444 0.718 5.255 0.812 -0.245
C -0.473 0.719 -0.233 3.292 3.396 2.593
N -1.746 0.740 -0.886 2.163 1.341 2.053
C -2.732 0.752 0.169 -3.525 4.557 -2.535
C -1.787 -0.358 -1.745 -6.784 -1.192 0.428
H 5.052 -1.754 -0.294 9.050 -5.628 -3.082
H 2.588 0.602 2.013 0.499 0.199 1.300
H 2.039 1.039 0.509 0.448 1.539 -1.500
H 1.051 -1.588 1.857 0.976 2.754 -1.622
H 0.423 0.933 -0.961 -1.757 -0.804 0.996
H -0.369 1.696 0.591 -0.636 -2.252 -2.444
H -3.840 0.861 -0.485 2.896 -0.403 2.370
H -2.591 1.715 0.872 -0.367 -1.986 -1.868
H -2.717 -0.057 0.791 -0.189 -2.453 1.449
H -2.935 -0.367 -2.183 3.024 -0.202 0.490
H -1.070 -0.451 -2.426 2.784 0.946 -3.388
H -1.651 -1.292 -1.269 -0.417 -1.341 1.260